Bonds broken and formed (computed, gas phase, 298.15 K, bond dissociation enthalpies in kcal/mol, machine-learned potential, ±0.5 kcal/mol):

OCC(Cl)c1ccc(Cl)cc1 + hydrogen bromide (Br) → OCC(Br)c1ccc(Cl)cc1 + hydrogen chloride (Cl); broken C-Cl in OCC(Cl)c1ccc(Cl)cc1 74.3, Br-H in hydrogen bromide (Br) 87.2; formed C-Br in OCC(Br)c1ccc(Cl)cc1 60.7, Cl-H in hydrogen chloride (Cl) 103.0; ΔH 161.5 - 163.7 = -2.2 kcal/mol

N#CCC1CCN1 + hydrogen peroxide (OO) → N#CC(O)C1CCN1 + water (O); broken C-H in N#CCC1CCN1 93.1, O-O in hydrogen peroxide (OO) 50.1; formed C-O in N#CC(O)C1CCN1 87.9, H-O in water (O) 118.6; ΔH 143.2 - 206.5 = -63.3 kcal/mol